Electron affinities of radicals (calculated, gas phase, 298.15 K, ±0.5 kcal/mol):

radical,anion,electron affinity (kcal/mol)
CCc1nc(C[NH])c[nH]1,CCc1nc(C[NH-])c[nH]1,17.1
CCC1=NC(CN)=C[N]1,CCc1nc(CN)c[n-]1,58.4
CCC1=NC(Cc2ccccc2)=C[N]1,CCc1nc(Cc2ccccc2)c[n-]1,58.2
CCC1=NC(F)=C[N]1,CCc1nc(F)c[n-]1,58.8
CCC1=NC(N(C)C)=C[N]1,CCc1nc(N(C)C)c[n-]1,42.1
CCc1nc([NH])c[nH]1,CCc1nc([NH-])c[nH]1,20.1
CCC1=NC(N)=C[N]1,CCc1nc(N)c[n-]1,42.8
CCc1nc([N]C(C)=O)c[nH]1,CCc1nc([N-]C(C)=O)c[nH]1,52.8
[CH2]C(=O)Nc1c[nH]c(CC)n1,[CH2-]C(=O)Nc1c[nH]c(CC)n1,36.8
CCC1=NC(NC(C)=O)=C[N]1,CCc1nc(NC(C)=O)c[n-]1,57.0
CCc1nc([O])c[nH]1,CCc1nc([O-])c[nH]1,35.0
CCC1=NC(O)=C[N]1,CCc1nc(O)c[n-]1,49.3
CCC1=NC(OC)=C[N]1,CCc1nc(OC)c[n-]1,46.8